**Reaction enthalpies from bond strengths (calculated, gas phase, 298.15 K, bond dissociation enthalpies in kcal/mol, ±0.5 kcal/mol)**

CCS(N)(=O)=O + C → CC(C)S(N)(=O)=O + [H][H]: ΔH 10.4 kcal/mol
  broken: C-H in CCS(N)(=O)=O 100.5, C-H in C 104.7
  formed: C-C in CC(C)S(N)(=O)=O 90.7, H-H in [H][H] 104.1

NS(=O)(=O)CC1CO1 + ClCl → NS(=O)(=O)CCl + ClC1CO1: ΔH -14.5 kcal/mol
  broken: C-C in NS(=O)(=O)CC1CO1 98.7, Cl-Cl in ClCl 57.8
  formed: C-Cl in NS(=O)(=O)CCl 81.8, C-Cl in ClC1CO1 89.2

NS(=O)(=O)CCCO + O → NS(=O)(=O)CO + CCO: ΔH 15.7 kcal/mol
  broken: C-C in NS(=O)(=O)CCCO 95.0, O-H in O 118.6
  formed: C-O in NS(=O)(=O)CO 96.0, C-H in CCO 101.9